## Electron affinities of radicals (computed, gas phase, 298.15 K, ±2 kJ/mol)

{"radical": "[O]C=CC(=O)CBr", "anion": "O=C(C=C[O-])CBr", "electron_affinity_kj_per_mol": 312.1}
{"radical": "O=C([CH]Br)C=CO", "anion": "O=C(C=CO)[CH-]Br", "electron_affinity_kj_per_mol": 241.4}
{"radical": "CN(C)C1C[C](C(N)=O)CO1", "anion": "CN(C)C1C[C-](C(N)=O)CO1", "electron_affinity_kj_per_mol": 149.7}
{"radical": "CN(C)C1CC(C([NH])=O)CO1", "anion": "CN(C)C1CC(C([NH-])=O)CO1", "electron_affinity_kj_per_mol": 299.4}
{"radical": "[NH]c1cc(CN)c(O)o1", "anion": "[NH-]c1cc(CN)c(O)o1", "electron_affinity_kj_per_mol": 86.2}
{"radical": "NCc1cc(N)oc1[O]", "anion": "NCc1cc(N)oc1[O-]", "electron_affinity_kj_per_mol": 132.2}